Interaction energies, computed (gas phase, molecules kept rigid in the shapes that they have in contact, zero with the same shapes far apart, ±0.004 eV):

C=C (ethylene) and Oc1ccccn1 (2-hydroxypyridine), C···H:

| distance (Å) | energy (eV) |
| --- | --- |
| 2.00 | -0.081 |
| 2.20 | -0.157 |
| 2.40 | -0.175 |
| 2.60 | -0.165 |
| 2.80 | -0.145 |
| 3.10 | -0.111 |
| 3.40 | -0.081 |
| 3.90 | -0.046 |
| 4.40 | -0.027 |
| 5.40 | -0.010 |
| 6.40 | -0.004 |
| 8.40 | -0.001 |

c1cncnc1 (pyrimidine) and N (ammonia), C···N:

| distance (Å) | energy (eV) |
| --- | --- |
| 2.87 | -0.068 |
| 3.07 | -0.170 |
| 3.27 | -0.193 |
| 3.47 | -0.181 |
| 3.67 | -0.157 |
| 3.97 | -0.118 |
| 4.27 | -0.087 |
| 4.77 | -0.051 |
| 5.27 | -0.031 |
| 6.27 | -0.013 |
| 7.27 | -0.006 |
| 9.27 | -0.002 |

C[C@@H](C#N)C=O and CC(N)=O (acetamide), C···O:

| distance (Å) | energy (eV) |
| --- | --- |
| 2.62 | -0.260 |
| 2.82 | -0.376 |
| 3.02 | -0.404 |
| 3.22 | -0.388 |
| 3.42 | -0.352 |
| 3.72 | -0.289 |
| 4.02 | -0.230 |
| 4.52 | -0.156 |
| 5.02 | -0.107 |
| 6.02 | -0.054 |
| 7.02 | -0.030 |
| 9.02 | -0.012 |

COCC(=N)O and O (water), H···O:

| distance (Å) | energy (eV) |
| --- | --- |
| 1.39 | -0.193 |
| 1.59 | -0.481 |
| 1.79 | -0.543 |
| 1.99 | -0.510 |
| 2.19 | -0.443 |
| 2.49 | -0.334 |
| 2.79 | -0.242 |
| 3.29 | -0.137 |
| 3.79 | -0.077 |
| 4.79 | -0.027 |
| 5.79 | -0.010 |
| 7.79 | -0.002 |